**Bonds broken and formed (calculated, gas phase, 298.15 K, bond dissociation enthalpies in kJ/mol, from a machine-learned potential, ±2 kJ/mol)**

C#CCC[SiH3] + Cl → [SiH3]CCl + C#CC
Broken: C-C in C#CCC[SiH3] 314.4, Cl-H in Cl 431.1
Formed: C-Cl in [SiH3]CCl 334.8, C-H in C#CC 382.9
ΔH = 745.5 - 717.7 = 27.8 kJ/mol

N#CC1CCCC(F)O1 + Cl → N#CC1CCCC(Cl)O1 + F
Broken: C-F in N#CC1CCCC(F)O1 494.9, Cl-H in Cl 431.1
Formed: C-Cl in N#CC1CCCC(Cl)O1 355.1, F-H in F 570.3
ΔH = 926.0 - 925.4 = 0.6 kJ/mol

CCC(O)C(C)O + OO → CC(O)C(O)C(C)O + O
Broken: C-H in CCC(O)C(C)O 412.3, O-O in OO 209.5
Formed: C-O in CC(O)C(O)C(C)O 404.8, H-O in O 496.4
ΔH = 621.8 - 901.2 = -279.4 kJ/mol

COCC(=O)CO + OO → O + COC(O)C(=O)CO
Broken: H-C in COCC(=O)CO 351.1, O-O in OO 209.5
Formed: H-O in O 496.4, C-O in COC(O)C(=O)CO 362.3
ΔH = 560.6 - 858.7 = -298.1 kJ/mol

CC(=O)N=CC(=O)O + OO → CC(=O)O + O=C(O)C=NO
Broken: C-N in CC(=O)N=CC(=O)O 321.8, O-O in OO 209.5
Formed: C-O in CC(=O)O 457.5, N-O in O=C(O)C=NO 267.4
ΔH = 531.3 - 724.9 = -193.6 kJ/mol